**Acidities (calculated, isolated molecules, 298.15 K, machine-learned potential, ±0.5 kcal/mol)**

**O=Cc1cc2cccc(F)c2[nH]1**

| ion formed | atom | deprotonation enthalpy (kcal/mol) |
| --- | --- | --- |
| O=Cc1cc2cccc(F)c2[n-]1 | N | 336.8 |

**[O-][O+]=CCF**

| ion formed | atom | deprotonation enthalpy (kcal/mol) |
| --- | --- | --- |
| [O-][O+]=C[CH-]F | C | 336.3 |

**N#Cc1ccc(C(O)C=CC(N)=O)cc1**

| ion formed | atom | deprotonation enthalpy (kcal/mol) |
| --- | --- | --- |
| N#Cc1ccc(C(O)C=CC([NH-])=O)cc1 | N | 338.5 |
| N#Cc1ccc(C([O-])C=CC(N)=O)cc1 | O | 339.6 |

**CSCC(=N)OCCC(=O)O**

| ion formed | atom | deprotonation enthalpy (kcal/mol) |
| --- | --- | --- |
| CSCC(=N)OCCC(=O)[O-] | O | 337.8 |
| CSCC(=N)OC[CH-]C(=O)O | C | 353.5 |